# Reaction enthalpies from bond strengths (calculated, gas phase, 298.15 K, bond dissociation enthalpies in kJ/mol, ±3 kJ/mol)

CC(=O)OC(NC(=O)c1ccccc1)C(C)(C)C + bromine, BrBr → CC(C)(C)C(Br)NC(=O)c1ccccc1 + CC(=O)OBr: ΔH 97.1 kJ/mol
  broken: C-O in CC(=O)OC(NC(=O)c1ccccc1)C(C)(C)C 358.1, Br-Br in bromine, BrBr 192.5
  formed: C-Br in CC(C)(C)C(Br)NC(=O)c1ccccc1 275.7, O-Br in CC(=O)OBr 177.8